Distorted molecules: calculated positions (Å), relaxed positions (Å), forces (eV/Å, ±0.009) and work on the way back, half of force times distance (eV); atoms in the order of the SMILES, hydrogens last

COC(=O)[C@@H]1C(=O)N[C@H]1C(=O)O:

atom x y z x0 y0 z0 Fx Fy Fz work
C1 0.39 -3.38 -0.52 0.39 -3.38 -0.52 0.03 0.00 -0.05 0.00
O2 -0.30 -2.12 -0.54 -0.30 -2.12 -0.54 -0.01 0.04 0.01 0.00
C3 0.41 -1.09 -0.08 0.41 -1.09 -0.08 0.00 -0.04 0.00 0.00
O4 1.53 -1.17 0.37 1.53 -1.17 0.37 0.00 0.01 0.01 0.00
C5 -0.35 0.19 -0.24 -0.35 0.19 -0.24 -0.06 -0.03 -0.02 0.00
C6 -0.04 0.95 -1.57 -0.04 0.95 -1.57 0.00 0.02 -0.04 0.00
O7 -0.24 0.74 -2.73 -0.24 0.74 -2.73 0.01 -0.01 0.04 0.00
N8 0.55 1.97 -0.88 0.55 1.97 -0.88 0.03 -0.04 0.01 0.00
C9 0.28 1.43 0.45 0.28 1.43 0.45 -0.16 0.39 -0.09 0.00
C10 -0.69 2.25 1.26 -0.69 2.25 1.26 -2.14 4.89 -1.19 0.00
O11 -1.16 3.43 0.91 -1.12 3.32 0.94 2.36 -5.89 1.84 0.40
O12 -0.99 1.63 2.41 -0.99 1.63 2.41 0.03 0.58 -0.64 0.00
H13 0.66 -3.64 0.50 0.66 -3.64 0.50 0.01 -0.01 0.03 0.00
H14 1.29 -3.32 -1.12 1.29 -3.32 -1.12 -0.03 0.00 0.01 0.00
H15 -0.30 -4.10 -0.93 -0.30 -4.10 -0.93 0.00 0.00 0.00 0.00
H16 -1.41 0.05 -0.08 -1.41 0.05 -0.08 0.00 0.01 0.00 0.00
H17 0.78 2.91 -1.16 0.78 2.91 -1.16 -0.02 0.00 0.02 0.00
H18 1.16 1.18 1.03 1.16 1.18 1.03 -0.02 0.02 0.03 0.00
H19 -1.61 2.21 2.88 -1.61 2.21 2.88 -0.04 0.06 0.03 0.00

Sum of the work: 0.40 eV. Energy above the relaxed shape: 0.45 eV

CN(/C=C\c1cccs1)CS:

atom x y z x0 y0 z0 Fx Fy Fz work
C1 0.39 -2.69 -1.56 0.20 -2.73 -1.59 -8.45 -3.63 -0.71 0.89
N2 0.00 -1.57 -0.76 -0.12 -1.49 -0.89 0.23 1.21 -6.63 0.47
C3 0.13 -0.44 -1.68 0.07 -0.35 -1.65 -1.23 0.75 1.32 0.09
C4 -0.06 0.85 -1.29 0.09 0.96 -1.30 1.77 2.33 -3.66 0.28
C5 -0.28 1.50 -0.03 -0.19 1.57 0.00 3.20 1.97 0.13 0.21
C6 -1.24 1.43 0.86 -1.24 1.38 0.85 -1.33 -2.30 -0.50 0.06
C7 -1.17 2.26 1.97 -1.20 2.22 2.00 -6.84 -2.83 4.10 0.22
C8 -0.28 3.17 2.02 -0.11 3.05 2.00 7.49 4.11 0.82 0.38
S9 0.99 2.77 0.57 0.85 2.81 0.60 -3.32 -0.37 0.83 0.24
C10 0.34 -1.48 0.58 0.26 -1.51 0.49 1.33 -4.21 -0.90 0.05
S11 2.08 -1.29 0.90 2.05 -1.29 0.83 0.55 -0.16 0.82 -0.04
H12 -0.33 -3.73 -1.07 -0.26 -3.57 -1.06 2.18 2.66 -1.16 0.28
H13 1.35 -3.02 -1.47 1.28 -2.90 -1.65 2.91 -0.58 -0.70 -0.07
H14 -0.36 -2.63 -2.70 -0.21 -2.70 -2.59 3.23 -0.24 3.34 0.43
H15 0.17 -0.58 -2.80 0.22 -0.56 -2.70 0.26 -0.39 1.92 0.10
H16 0.23 1.69 -2.22 0.31 1.64 -2.11 -1.08 -2.51 2.62 0.16
H17 -1.94 0.59 0.76 -2.04 0.68 0.64 -0.35 0.62 0.15 0.04
H18 -2.08 2.06 2.86 -1.94 2.22 2.78 2.85 1.00 -2.50 0.38
H19 0.22 3.89 2.90 0.16 3.79 2.73 -1.90 -2.06 -2.57 0.38
H20 0.09 -2.53 0.91 0.01 -2.48 0.91 0.33 1.13 0.44 0.02
H21 -0.39 -0.86 0.84 -0.27 -0.75 1.05 -1.79 2.90 2.97 0.36
H22 2.20 -0.01 0.60 2.07 0.03 0.64 -0.06 0.59 -0.15 0.01

Sum of the work: 4.94 eV. Energy above the relaxed shape: 5.66 eV

O=C(O)CC(=O)S:

atom x y z x0 y0 z0 Fx Fy Fz work
O1 1.16 1.85 1.63 1.20 1.82 1.65 2.21 1.12 3.17 0.06
C2 0.54 1.36 0.80 0.54 1.37 0.76 -2.31 -0.74 -3.83 0.07
O3 -0.14 2.13 -0.09 -0.14 2.14 -0.09 0.74 0.50 1.17 0.00
C4 0.45 -0.16 0.57 0.45 -0.14 0.58 -0.20 0.23 1.22 0.01
C5 -0.38 -0.69 -0.53 -0.39 -0.70 -0.55 -1.12 0.72 -1.85 0.02
O6 -1.02 -0.02 -1.35 -1.01 -0.02 -1.34 0.77 -0.75 1.15 0.01
S7 -0.36 -2.44 -0.61 -0.39 -2.46 -0.60 -0.25 -0.47 -0.22 0.01
H8 -0.59 1.60 -0.73 -0.60 1.58 -0.73 -0.61 -0.88 -0.83 0.01
H9 1.46 -0.55 0.47 1.47 -0.51 0.47 0.27 -0.01 -0.01 0.00
H10 0.07 -0.58 1.52 0.08 -0.56 1.52 0.20 0.11 -0.34 0.00
H11 -1.21 -2.54 -1.67 -1.20 -2.51 -1.67 0.31 0.18 0.35 0.00

Sum of the work: 0.20 eV. Energy above the relaxed shape: 0.19 eV

N#C[C@@H](N)Cc1ccccc1:

atom x y z x0 y0 z0 Fx Fy Fz work
N1 -2.47 -0.73 -2.10 -2.46 -0.69 -2.21 -5.27 2.25 -1.54 0.10
C2 -1.46 -1.09 -1.83 -1.46 -1.15 -1.84 4.74 -2.81 1.66 0.08
C3 -0.22 -1.77 -1.41 -0.17 -1.71 -1.38 1.54 5.11 1.32 0.21
N4 0.95 -1.10 -2.05 0.99 -1.10 -2.00 -0.15 0.35 2.75 0.07
C5 -0.04 -1.63 0.15 -0.07 -1.63 0.15 -3.53 1.91 -0.54 0.05
C6 0.05 -0.05 0.68 0.03 -0.21 0.65 0.36 -7.77 -2.31 0.65
C7 -1.13 0.58 0.83 -1.12 0.54 0.88 -1.72 0.33 0.69 0.00
C8 -0.99 1.86 1.34 -1.03 1.86 1.31 -4.18 1.01 -0.27 0.09
C9 0.21 2.43 1.52 0.22 2.44 1.52 1.26 0.62 -0.06 0.01
C10 1.34 1.68 1.25 1.37 1.69 1.29 0.76 0.20 1.11 0.03
C11 1.34 0.35 0.92 1.27 0.38 0.86 -2.72 2.68 -0.21 0.14
H12 -0.24 -2.73 -1.68 -0.18 -2.77 -1.66 -0.10 -3.27 -0.92 0.05
H13 0.99 -0.10 -1.79 1.01 -0.11 -1.78 -0.13 -1.00 -0.40 0.00
H14 1.01 -1.21 -3.01 0.93 -1.18 -3.01 -0.16 -0.13 -1.89 0.00
H15 -0.92 -2.21 0.59 -0.94 -2.12 0.58 0.95 1.09 -0.23 0.04
H16 0.80 -2.16 0.42 0.82 -2.19 0.43 2.14 -0.97 0.54 0.04
H17 -2.14 0.10 0.66 -2.10 0.10 0.72 1.61 0.71 0.12 0.04
H18 -1.94 2.42 1.49 -1.92 2.44 1.49 1.03 -0.27 0.08 0.01
H19 0.29 3.47 1.83 0.30 3.46 1.86 0.13 -0.11 0.08 0.00
H20 2.26 2.08 1.48 2.35 2.13 1.46 1.91 1.24 0.19 0.12
H21 2.17 -0.19 0.65 2.17 -0.21 0.69 1.52 -1.18 -0.17 0.01

Sum of the work: 1.75 eV. Energy above the relaxed shape: 1.73 eV

CSCC(=O)[C@@H](O)CO:

atom x y z x0 y0 z0 Fx Fy Fz work
C1 2.40 -0.61 -0.72 2.41 -0.48 -0.69 4.85 5.29 -2.41 0.33
S2 1.75 1.18 -0.72 1.72 1.19 -0.74 0.03 -0.82 0.05 -0.01
C3 0.06 0.95 -1.43 0.12 0.86 -1.51 5.78 -9.36 -2.92 0.71
C4 -0.62 -0.24 -0.73 -0.66 -0.21 -0.80 -1.09 -3.11 -2.78 0.07
O5 -0.63 -1.49 -1.18 -0.63 -1.37 -1.17 0.31 6.18 2.39 0.38
C6 -1.53 0.26 0.47 -1.54 0.15 0.39 0.88 -10.05 -3.55 0.69
O7 -2.20 -1.08 0.85 -2.25 -0.99 0.81 -0.51 3.63 1.79 0.14
C8 -0.69 0.59 1.49 -0.73 0.65 1.58 -0.24 3.57 8.28 0.48
O9 0.21 -0.30 2.07 0.18 -0.33 2.02 -1.64 -2.79 -0.90 0.09
H10 2.50 -0.94 -1.76 2.41 -0.92 -1.68 -0.52 -0.47 0.56 0.04
H11 1.93 -1.06 0.02 1.87 -1.10 0.01 -2.56 -2.94 2.91 0.12
H12 3.50 -0.37 -0.31 3.44 -0.36 -0.35 -2.23 -0.62 -0.98 0.08
H13 -0.47 1.73 -1.38 -0.41 1.81 -1.49 -3.93 6.32 0.34 0.12
H14 0.32 0.57 -2.56 0.26 0.54 -2.54 -1.14 1.14 2.49 0.04
H15 -2.13 0.99 0.15 -2.23 0.93 0.07 -2.78 2.61 -1.08 0.10
H16 -2.06 -1.71 0.18 -2.01 -1.69 0.19 0.58 -0.64 -1.49 0.00
H17 -0.29 1.56 1.29 -0.15 1.53 1.32 1.30 0.51 -0.26 0.08
H18 -1.39 0.93 2.45 -1.44 0.91 2.38 0.99 -0.64 -2.11 0.06
H19 -0.40 -1.14 2.20 -0.35 -1.11 2.21 1.91 2.18 -0.34 0.08

Sum of the work: 3.62 eV. Energy above the relaxed shape: 3.78 eV

CC(=O)/C=C(\O)Br:

atom x y z x0 y0 z0 Fx Fy Fz work
C1 -0.62 -1.80 -0.39 -0.60 -1.78 -0.46 -0.49 2.43 -3.29 0.13
C2 -0.20 -0.47 0.31 -0.21 -0.52 0.27 0.17 -3.43 -8.87 0.26
O3 -0.34 -0.41 1.44 -0.34 -0.45 1.50 -0.77 1.03 8.50 0.23
C4 0.32 0.57 -0.55 0.30 0.59 -0.50 -0.05 2.39 3.23 0.11
C5 0.58 1.75 0.13 0.62 1.73 0.17 0.75 0.04 1.58 0.05
O6 0.54 1.93 1.52 0.51 1.90 1.46 -0.39 -1.19 -3.48 0.13
Br7 1.24 3.27 -0.79 1.29 3.23 -0.74 -0.26 -0.30 0.28 0.01
H8 -1.67 -1.58 -0.88 -1.59 -1.64 -0.89 1.85 -0.66 1.19 0.09
H9 -0.60 -2.62 0.27 -0.63 -2.61 0.24 -0.22 -0.82 0.74 -0.01
H10 0.06 -1.97 -1.29 0.09 -1.98 -1.27 -0.80 0.03 1.26 0.00
H11 0.43 0.53 -1.58 0.42 0.52 -1.56 0.08 -0.28 -1.60 -0.02
H12 0.20 0.99 1.76 0.15 1.01 1.79 0.13 0.76 0.46 0.01

Sum of the work: 0.99 eV. Energy above the relaxed shape: 1.00 eV